# Enthalpies of homolysis, computed (isolated molecules, 298.15 K, ±2 kJ/mol)

## NCc1cc(N)ncn1

{"bond": "C-N", "radicals_formed": "[NH2] + [CH2]c1cc(N)ncn1", "enthalpy_of_homolysis_kj_per_mol": 320}
{"bond": "C-C", "radicals_formed": "[CH2]N + Nc1c[c]ncn1", "enthalpy_of_homolysis_kj_per_mol": 390}
{"bond": "C-N", "radicals_formed": "NCc1c[c]ncn1 + [NH2]", "enthalpy_of_homolysis_kj_per_mol": 450}
{"bond": "N-H", "radicals_formed": "[NH]Cc1cc(N)ncn1 + [H]", "enthalpy_of_homolysis_kj_per_mol": 416}
{"bond": "C-H", "radicals_formed": "N[CH]c1cc(N)ncn1 + [H]", "enthalpy_of_homolysis_kj_per_mol": 322}
{"bond": "C-H", "radicals_formed": "NCc1[c]c(N)ncn1 + [H]", "enthalpy_of_homolysis_kj_per_mol": 476}
{"bond": "N-H", "radicals_formed": "[NH]c1cc(CN)ncn1 + [H]", "enthalpy_of_homolysis_kj_per_mol": 421}
{"bond": "C-H", "radicals_formed": "NCc1cc(N)n[c]n1 + [H]", "enthalpy_of_homolysis_kj_per_mol": 452}

## SC1CCC2CCCC12

{"bond": "C-S", "radicals_formed": "[SH] + [CH]1CCC2CCCC12", "enthalpy_of_homolysis_kj_per_mol": 310}
{"bond": "S-H", "radicals_formed": "[S]C1CCC2CCCC12 + [H]", "enthalpy_of_homolysis_kj_per_mol": 365}
{"bond": "C-H", "radicals_formed": "S[C]1CCC2CCCC12 + [H]", "enthalpy_of_homolysis_kj_per_mol": 387}
{"bond": "C-H", "radicals_formed": "SC1[CH]CC2CCCC12 + [H]", "enthalpy_of_homolysis_kj_per_mol": 415}
{"bond": "C-H", "radicals_formed": "SC1C[CH]C2CCCC12 + [H]", "enthalpy_of_homolysis_kj_per_mol": 411}
{"bond": "C-H", "radicals_formed": "SC1CC[C]2CCCC21 + [H]", "enthalpy_of_homolysis_kj_per_mol": 408}
{"bond": "C-H", "radicals_formed": "SC1CCC2[CH]CCC12 + [H]", "enthalpy_of_homolysis_kj_per_mol": 412}
{"bond": "C-H", "radicals_formed": "SC1CCC2C[CH]CC12 + [H]", "enthalpy_of_homolysis_kj_per_mol": 418}
{"bond": "C-H", "radicals_formed": "SC1CCC2CC[CH]C12 + [H]", "enthalpy_of_homolysis_kj_per_mol": 413}
{"bond": "C-H", "radicals_formed": "SC1CCC2CCC[C]12 + [H]", "enthalpy_of_homolysis_kj_per_mol": 406}